# Acidities (calculated, gas phase, 298.15 K, from a machine-learned potential, ±0.6 kcal/mol)

## NCCOC(=O)c1cccc(Br)c1

ion formed: atom | deprotonation enthalpy (kcal/mol)
[NH-]CCOC(=O)c1cccc(Br)c1: N | 386.8

## NCCOC(=O)c1cccc(C=O)c1

[NH-]CCOC(=O)c1cccc(C=O)c1: N | 386.2

## NCCOC(=O)c1cccc(CO)c1

NCCOC(=O)c1cccc(C[O-])c1: O | 363.4
[NH-]CCOC(=O)c1cccc(CO)c1: N | 388.6

## NCCOC(=O)c1cccc(N)c1

[NH-]c1cccc(C(=O)OCCN)c1: N | 360.1
[NH-]CCOC(=O)c1cccc(N)c1: N | 389.6

## NCCOC(=O)c1cccc(O)c1

NCCOC(=O)c1cccc([O-])c1: O | 342.2
[NH-]CCOC(=O)c1cccc(O)c1: N | 388.4

## NCCOC(=O)c1cccc(S)c1

NCCOC(=O)c1cccc([S-])c1: S | 333.7
[NH-]CCOC(=O)c1cccc(S)c1: N | 387.5

## NCCOC(=O)c1ccccc1

[NH-]CCOC(=O)c1ccccc1: N | 388.9

## NCOC(=O)c1cccc(C(N)=O)c1

[NH-]C(=O)c1cccc(C(=O)OCN)c1: N | 349.2

## NCOC(=O)c1cccc(N)c1

[NH-]c1cccc(C(=O)OCN)c1: N | 360.9